Geometry, calculated (gas phase, Å, at the energy minimum):

SN1CC[C@@H](c2ccccc2)C1, C10H13NS:

Rotational constants (GHz): 2.212, 0.382, 0.378

25
SN1CC[C@@H](c2ccccc2)C1
H -3.78 -1.60 -1.48
S 2.50 3.29 0.76
C 0.54 1.70 -0.12
C -2.96 -1.97 0.47
H 2.45 0.45 1.25
H 2.28 -0.44 -1.65
C -1.86 -0.68 -1.24
C -2.95 -1.43 -0.81
H 0.18 1.59 0.91
H 0.27 0.58 -1.94
H 0.05 -0.83 1.55
H -1.87 -2.16 2.31
N 1.98 1.96 -0.14
C -0.79 -1.00 0.88
H 1.71 -1.28 -0.21
H -3.80 -2.56 0.81
C -0.77 -0.45 -0.41
H -1.85 -0.27 -2.24
C 0.40 0.37 -0.88
H 3.65 0.70 -0.03
H 2.10 2.90 2.00
C 1.79 -0.30 -0.68
H -0.00 2.52 -0.59
C -1.87 -1.75 1.31
C 2.59 0.67 0.18

c1ccc(CN2CC[C@@H](C3CC3)C2)cc1, C14H19N:

Rotational constants (GHz): 1.039, 0.338, 0.285

34
c1ccc(CN2CC[C@@H](C3CC3)C2)cc1
H 0.83 -4.15 -1.08
H 4.06 2.19 1.04
H -1.05 0.48 3.04
C 3.15 2.50 0.55
C -1.00 1.02 2.09
H -2.72 -0.18 0.37
C -0.37 -2.59 -0.23
H 0.24 -2.47 0.65
H 2.36 2.55 -1.53
H -2.12 -1.29 1.61
H -3.14 -1.27 -1.65
H -0.57 -4.37 -3.11
H 0.97 1.72 2.66
C -1.50 -1.77 -0.38
C -0.37 0.99 -0.11
C 0.61 1.98 0.53
H -0.17 3.02 2.32
C -1.95 -2.84 -2.50
H 2.88 3.53 0.72
C -1.84 -0.77 0.69
C 0.15 2.03 2.01
H -1.27 1.53 -0.48
H 2.21 0.52 0.80
H -2.56 -2.93 -3.39
C 2.84 1.91 -0.80
C -0.04 -3.52 -1.20
H 0.06 0.44 -0.94
C -2.28 -1.90 -1.52
C 2.04 1.51 0.40
H 3.54 1.19 -1.21
H -1.97 1.53 1.94
H 0.53 2.96 0.06
N -0.72 0.11 0.99
C -0.83 -3.65 -2.35